**Bond dissociation enthalpy by substituent, calculated (gas phase, 298.15 K, machine-learned potential, ±0.5 kcal/mol)**

substituent,molecule,product,bond dissociation enthalpy (kcal/mol)
isopropyl,CC(C)CCCCO[N+](=O)[O-],[CH2]CC(C)C + [CH2]CO[N+](=O)[O-],90.2
aminomethyl,NCCCCCO[N+](=O)[O-],[CH2]CCN + [CH2]CO[N+](=O)[O-],90.0
H,CCCCO[N+](=O)[O-],[CH2]C + [CH2]CO[N+](=O)[O-],89.9
methylsulfonyl,CS(=O)(=O)CCCCO[N+](=O)[O-],[CH2]CS(C)(=O)=O + [CH2]CO[N+](=O)[O-],89.9
bromo,O=[N+]([O-])OCCCCBr,[CH2]CO[N+](=O)[O-] + [CH2]CBr,88.3
acetoxy,CC(=O)OCCCCO[N+](=O)[O-],[CH2]COC(C)=O + [CH2]CO[N+](=O)[O-],91.6
methyl,CCCCCO[N+](=O)[O-],[CH2]CC + [CH2]CO[N+](=O)[O-],90.3
acetyl,CC(=O)CCCCO[N+](=O)[O-],[CH2]CC(C)=O + [CH2]CO[N+](=O)[O-],91.9